**Conformers of c1ccc(S[C@]23CCCO[C@H]2CCOC3)cc1 (calculated, gas phase, atoms numbered as in the SMILES, hydrogens last, ±0.004 eV)**

conformer: shape, ΔE (eV)
- 1: C3-C4-S5-C6 -105°; C4-S5-C6-C7 172°; S5 on C6 equatorial; C15 on C6 axial; C12 on C11 equatorial; S5 on C6 axial; C7 on C6 equatorial; O10 on C11 axial, 0.000
- 2: C3-C4-S5-C6 -85°; C4-S5-C6-C7 -74°, 0.062
- 3: C3-C4-S5-C6 -101°; C4-S5-C6-C7 163°, 0.113
- 4: C3-C4-S5-C6 -85°; C4-S5-C6-C7 -69°, 0.176
- 5: C3-C4-S5-C6 -91°; C4-S5-C6-C7 60°, 0.178